Effects of one substituent, computed (gas phase)

**Length of the C-N bond**

substituent	molecule	length of the C-N bond (Å)
aminomethyl	C#CCNS(=O)(=O)CCN	1.460
cyano	C#CCNS(=O)(=O)CC#N	1.461
formyl	C#CCNS(=O)(=O)CC=O	1.462
hydroxy	C#CCNS(=O)(=O)CO	1.464
hydroxymethyl	C#CCNS(=O)(=O)CCO	1.467

**Length of the C-O bond**

substituent	molecule	length of the C-O bond (Å)
fluoromethyl	CN(C)[SiH2]OCCF	1.409
methoxymethyl	COCCO[SiH2]N(C)C	1.409
4-nitrophenyl	CN(C)[SiH2]OCc1ccc([N+](=O)[O-])cc1	1.412
4-chlorophenyl	CN(C)[SiH2]OCc1ccc(Cl)cc1	1.415
allyl	C=CCCO[SiH2]N(C)C	1.419

**Length of the N:N bond**

substituent	molecule	length of the N:N bond (Å)
acetamido	CC(=O)Nc1ccc(NC(C)=O)nn1	1.325
cyclopropyl	CC(=O)Nc1ccc(C2CC2)nn1	1.327
benzyl	CC(=O)Nc1ccc(Cc2ccccc2)nn1	1.332
fluoro	CC(=O)Nc1ccc(F)nn1	1.335
methoxy	COc1ccc(NC(C)=O)nn1	1.341